**Bond dissociation enthalpies (computed, isolated molecules, 298.15 K, from a machine-learned potential, ±2 kJ/mol)**

**CC(=O)ON1CCC(C)C1**

bond: radicals formed | bond dissociation enthalpy (kJ/mol)
- C-H: [CH2]C1CCN(OC(C)=O)C1 + hydrogen atom, [H] | 425.5
- C-H: [CH2]C(=O)ON1CCC(C)C1 + hydrogen atom, [H] | 411.7
- C-H: CC(=O)ON1C[CH]C(C)C1 + hydrogen atom, [H] | 409.6
- C-H: C[C]1CCN(OC(C)=O)C1 + hydrogen atom, [H] | 400.5
- C-H: CC(=O)ON1[CH]C(C)CC1 + hydrogen atom, [H] | 386.1
- C-H: CC(=O)ON1[CH]CC(C)C1 + hydrogen atom, [H] | 385.9
- C-C: methyl radical, [CH3] + CC1CCN(O[C]=O)C1 | 382.8
- C-C: CC(=O)ON1C[CH]CC1 + methyl radical, [CH3] | 365.7
- C-O: acetyl radical, C[C]=O + CC1CCN([O])C1 | 267.1
- N-O: CC([O])=O + CC1CC[N]C1 | 213.0

**CC(=O)ON1CCC(C2CC2)C1**

- C-H: CC(=O)ON1CCC(C2[CH]C2)C1 + hydrogen atom, [H] | 455.4
- C-H: CC(=O)ON1CCC([C]2CC2)C1 + hydrogen atom, [H] | 445.6
- C-H: [CH2]C(=O)ON1CCC(C2CC2)C1 + hydrogen atom, [H] | 411.5
- C-H: CC(=O)ON1C[CH]C(C2CC2)C1 + hydrogen atom, [H] | 410.5
- C-C: CC(=O)ON1C[CH]CC1 + [CH]1CC1 | 403.5
- C-H: CC(=O)ON1CC[C](C2CC2)C1 + hydrogen atom, [H] | 393.4
- C-H: CC(=O)ON1[CH]CC(C2CC2)C1 + hydrogen atom, [H] | 386.8
- C-H: CC(=O)ON1[CH]C(C2CC2)CC1 + hydrogen atom, [H] | 386.2
- C-C: methyl radical, [CH3] + O=[C]ON1CCC(C2CC2)C1 | 380.5
- C-O: acetyl radical, C[C]=O + [O]N1CCC(C2CC2)C1 | 273.2
- N-O: CC([O])=O + C1CC(C2CC2)C[N]1 | 213.7

**CC(=O)ON1CCC(CO)C1**

- O-H: CC(=O)ON1CCC(C[O])C1 + hydrogen atom, [H] | 447.0
- C-H: CC(=O)ON1CC[C](CO)C1 + hydrogen atom, [H] | 414.7
- C-H: CC(=O)ON1C[CH]C(CO)C1 + hydrogen atom, [H] | 413.2
- C-H: [CH2]C(=O)ON1CCC(CO)C1 + hydrogen atom, [H] | 411.9
- C-O: [CH2]C1CCN(OC(C)=O)C1 + hydroxyl radical, [OH] | 405.7
- C-H: CC(=O)ON1[CH]C(CO)CC1 + hydrogen atom, [H] | 398.7
- C-H: CC(=O)ON1[CH]CC(CO)C1 + hydrogen atom, [H] | 394.2
- C-H: CC(=O)ON1CCC([CH]O)C1 + hydrogen atom, [H] | 392.7
- C-C: methyl radical, [CH3] + O=[C]ON1CCC(CO)C1 | 389.3
- C-C: CC(=O)ON1C[CH]CC1 + [CH2]O | 363.4
- C-O: acetyl radical, C[C]=O + [O]N1CCC(CO)C1 | 279.7
- N-O: CC([O])=O + OCC1CC[N]C1 | 224.7

**CC(=O)ON1CCC(Cl)C1**

- C-H: [CH2]C(=O)ON1CCC(Cl)C1 + hydrogen atom, [H] | 412.4
- C-H: CC(=O)ON1C[CH]C(Cl)C1 + hydrogen atom, [H] | 409.2
- C-H: CC(=O)ON1CC[C](Cl)C1 + hydrogen atom, [H] | 401.9
- C-H: CC(=O)ON1[CH]CC(Cl)C1 + hydrogen atom, [H] | 390.7
- C-H: CC(=O)ON1[CH]C(Cl)CC1 + hydrogen atom, [H] | 386.7
- C-C: methyl radical, [CH3] + O=[C]ON1CCC(Cl)C1 | 382.2
- C-Cl: CC(=O)ON1C[CH]CC1 + chlorine atom, [Cl] | 345.3
- C-O: acetyl radical, C[C]=O + [O]N1CCC(Cl)C1 | 273.2
- N-O: CC([O])=O + ClC1CC[N]C1 | 210.2